## Calculated conformers of CSc1cocc1C(F)(F)F (isolated molecules, atoms numbered as in the SMILES, hydrogens last, machine-learned potential, ±0.004 eV)

conformer: shape | ΔE (eV)
1: C1-S2-C3-C4 102°; C6-C7-C8-F9 -4° | 0.000
2: C1-S2-C3-C4 0°; C6-C7-C8-F9 2° | 0.025